Bonds broken and formed (calculated, gas phase, 298.15 K, bond dissociation enthalpies in kcal/mol, ±0.5 kcal/mol)

CP(C)CC(=O)C=[N+]=[N-] + hydrogen chloride, Cl → [N-]=[N+]=CC(=O)CCl + CPC; broken C-P in CP(C)CC(=O)C=[N+]=[N-] 69.4, Cl-H in hydrogen chloride, Cl 103.0; formed C-Cl in [N-]=[N+]=CC(=O)CCl 77.4, P-H in CPC 80.1; ΔH 172.4 - 157.5 = 14.9 kcal/mol

N#Cc1cc2ccccc2o1 + chlorine, ClCl → hydrogen chloride, Cl + N#Cc1cc2cccc(Cl)c2o1; broken H-C in N#Cc1cc2ccccc2o1 115.6, Cl-Cl in chlorine, ClCl 57.8; formed H-Cl in hydrogen chloride, Cl 103.0, C-Cl in N#Cc1cc2cccc(Cl)c2o1 97.1; ΔH 173.4 - 200.1 = -26.7 kcal/mol